## Tautomers, computed (gas phase, 298.15 K, from a machine-learned potential, ±2 kJ/mol)

tautomer A,tautomer B,ΔH (A to B) (kJ/mol),ΔG (A to B) (kJ/mol)
OC1=NC(c2ccncc2)C(O)=N1,O=C1NC(=O)C(c2ccncc2)N1,-113.2,-115.4
O=C1N=C(O)C(=C2C=CNC=C2)N1,O=C1NC(=O)C(c2ccncc2)N1,-97.9,-96.5
O=C1N=C(O)C(c2ccncc2)N1,O=C1NC(=O)C(c2ccncc2)N1,-65.9,-65.6
O=C1NC(=O)C(=C2C=CNC=C2)N1,O=C1NC(=O)C(c2ccncc2)N1,-32.1,-30.2
CN(C)c1nc(C(=N)O)co1,CN(C)c1nc(C(N)=O)co1,-50.8,-52.7
CC#CCC(O)C(=O)[N+](=O)[O-],CC#CCC(=O)C(O)[N+](=O)[O-],-15.4,-14.5
CC#CCC(O)=C(O)[N+](=O)[O-],CC#CCC(=O)C(O)[N+](=O)[O-],-18.1,-21.2
CC#CCC(=O)C(O)=[N+]([O-])O,CC#CCC(=O)C(O)[N+](=O)[O-],-19.8,-22.7
CC#CC=C(O)C(O)=[N+]([O-])O,CC#CCC(=O)C(O)[N+](=O)[O-],-47.3,-47.0
CN=c1[nH]scc1Cl,CNc1nscc1Cl,-90.4,-90.4
O=[N+]([O-])c1cc(F)[nH]n1,O=[N+]([O-])c1cc(F)n[nH]1,-13.6,-12.6
[O-][N+](O)=C1C=C(F)N=N1,O=[N+]([O-])c1cc(F)n[nH]1,-121.6,-120.7
O=[N+]([O-])C1C=C(F)N=N1,O=[N+]([O-])c1cc(F)n[nH]1,-127.3,-124.9
CS(=O)(=O)C1=NNC(=N)C1,CS(=O)(=O)c1cc(N)[nH]n1,-54.6,-54.4
CS(=O)(=O)c1cc(N)n[nH]1,CS(=O)(=O)c1cc(N)[nH]n1,10.5,9.5
CS(=O)(=O)c1cc(=N)[nH][nH]1,CS(=O)(=O)c1cc(N)[nH]n1,-86.3,-88.5
CS(=O)(=O)C1=NN=C(N)C1,CS(=O)(=O)c1cc(N)[nH]n1,-48.6,-48.6